## Vibrations, computed (isolated molecules, harmonic)

### CC(=O)Nc1c(Cl)cccc1C(=O)N[C@H]1CCC[C@H](S(N)(=O)=O)C1, C15H20ClN3O4S

Frequencies (harmonic, cm-1): 3, 21, 21, 47, 61, 63, 77, 91, 99, 116, 138, 152, 182, 187, 211, 231, 233, 264, 280, 282, 295, 316, 329, 359, 368, 407, 413, 415, 448, 456, 479, 491, 507, 509, 535, 546, 573, 593, 620, 624, 628, 676, 698, 724, 739, 748, 777, 819, 821, 866, 875, 881, 897, 903, 931, 936, 950, 978, 991, 993, 1020, 1058, 1063, 1082, 1095, 1101, 1118, 1126, 1132, 1166, 1167, 1184, 1186, 1224, 1236, 1251, 1262, 1274, 1286, 1301, 1314, 1326, 1338, 1345, 1364, 1382, 1392, 1399, 1403, 1408, 1428, 1465, 1480, 1487, 1488, 1491, 1494, 1500, 1510, 1530, 1554, 1590, 1620, 1637, 1696, 1774, 3000, 3028, 3033, 3052, 3059, 3076, 3078, 3094, 3104, 3115, 3122, 3126, 3169, 3186, 3204, 3218, 3521, 3553, 3632, 3640
Zero-point energy: 221.1 kcal/mol
Entropy at 298.15 K (vibrations below 60 cm^-1 counted as 60): 678.4 J/(mol K)
Rotational constants (GHz): 0.414, 0.101, 0.088

### CC(=O)Nc1c(Cl)cccc1C(=O)N[C@H]1CCC[C@@H](S(N)(=O)=O)C1, C15H20ClN3O4S

Frequencies (harmonic, cm-1): 21, 35, 49, 51, 62, 82, 91, 107, 113, 128, 132, 151, 158, 178, 216, 225, 244, 264, 273, 280, 308, 316, 344, 348, 385, 406, 421, 436, 452, 458, 479, 493, 517, 524, 525, 544, 556, 586, 588, 622, 644, 656, 684, 726, 755, 785, 790, 816, 835, 842, 874, 884, 907, 927, 928, 938, 954, 956, 986, 995, 1044, 1060, 1063, 1092, 1095, 1098, 1101, 1133, 1148, 1160, 1171, 1177, 1182, 1218, 1229, 1256, 1263, 1276, 1306, 1308, 1311, 1328, 1347, 1361, 1364, 1381, 1384, 1386, 1398, 1411, 1413, 1444, 1480, 1489, 1490, 1495, 1496, 1498, 1509, 1513, 1533, 1605, 1615, 1637, 1731, 1741, 3006, 3028, 3030, 3040, 3055, 3067, 3076, 3089, 3092, 3108, 3111, 3137, 3152, 3191, 3205, 3218, 3444, 3562, 3593, 3639
Zero-point energy: 221.1 kcal/mol
Entropy at 298.15 K (vibrations below 60 cm^-1 counted as 60): 671.0 J/(mol K)
Rotational constants (GHz): 0.353, 0.136, 0.108

### CC(=O)Nc1c(F)c(/C=N/O)nc(CNN)c1Br, C9H11BrFN5O2

Frequencies (harmonic, cm-1): 31, 42, 55, 68, 71, 86, 98, 122, 151, 162, 178, 185, 226, 257, 269, 285, 309, 337, 343, 360, 390, 420, 444, 462, 476, 494, 513, 579, 612, 623, 637, 694, 707, 761, 777, 826, 840, 881, 940, 954, 995, 1009, 1038, 1045, 1061, 1079, 1106, 1214, 1224, 1264, 1293, 1296, 1312, 1327, 1342, 1376, 1405, 1410, 1446, 1466, 1480, 1484, 1496, 1506, 1522, 1603, 1620, 1660, 1676, 1774, 3041, 3066, 3107, 3148, 3159, 3169, 3462, 3478, 3578, 3582, 3836
Zero-point energy: 134.1 kcal/mol
Entropy at 298.15 K (vibrations below 60 cm^-1 counted as 60): 589.8 J/(mol K)
Rotational constants (GHz): 0.366, 0.263, 0.158

### CC(=O)Nc1c(F)cc2[nH]c(/C=C/C#N)nc2c1/C=C/NO, C14H12FN5O2

Frequencies (harmonic, cm-1): 27, 37, 50, 54, 60, 69, 72, 102, 110, 132, 150, 175, 187, 212, 238, 283, 296, 298, 318, 332, 350, 352, 379, 405, 432, 462, 467, 479, 492, 520, 535, 554, 597, 604, 615, 676, 703, 711, 734, 777, 782, 805, 822, 831, 853, 873, 884, 962, 974, 992, 1004, 1010, 1033, 1050, 1061, 1123, 1158, 1183, 1193, 1214, 1278, 1287, 1324, 1333, 1337, 1342, 1364, 1385, 1395, 1413, 1435, 1446, 1478, 1486, 1489, 1490, 1520, 1566, 1634, 1659, 1681, 1700, 1763, 2272, 3052, 3122, 3174, 3185, 3205, 3211, 3217, 3224, 3538, 3598, 3666, 3819
Zero-point energy: 157.2 kcal/mol
Entropy at 298.15 K (vibrations below 60 cm^-1 counted as 60): 633.4 J/(mol K)
Rotational constants (GHz): 0.409, 0.160, 0.121

### CC(=O)Nc1c(F)cc2[nH]c(/C=C\C#N)nc2c1/C=C/NO, C14H12FN5O2

Frequencies (harmonic, cm-1): 26, 34, 38, 43, 63, 81, 92, 100, 111, 135, 160, 174, 199, 222, 253, 296, 302, 312, 320, 339, 354, 381, 388, 413, 432, 464, 483, 516, 543, 545, 573, 576, 600, 603, 650, 694, 702, 706, 743, 779, 783, 792, 810, 815, 829, 870, 873, 946, 959, 987, 990, 1008, 1023, 1032, 1061, 1129, 1169, 1188, 1198, 1202, 1281, 1286, 1325, 1337, 1342, 1371, 1388, 1395, 1400, 1412, 1436, 1463, 1479, 1483, 1488, 1494, 1517, 1549, 1633, 1647, 1667, 1698, 1762, 2262, 3054, 3127, 3174, 3207, 3208, 3220, 3224, 3226, 3540, 3599, 3612, 3819
Zero-point energy: 157.6 kcal/mol
Entropy at 298.15 K (vibrations below 60 cm^-1 counted as 60): 623.7 J/(mol K)
Rotational constants (GHz): 0.396, 0.175, 0.126

### CC(=O)Nc1c(F)cc2ccnc(B(O)O)c2c1[Si](C)(C)C, C14H18BFN2O3Si

Frequencies (harmonic, cm-1): 27, 44, 58, 60, 78, 84, 101, 110, 134, 139, 157, 162, 172, 185, 194, 205, 227, 228, 245, 266, 271, 288, 296, 315, 333, 357, 390, 423, 480, 492, 499, 548, 554, 572, 584, 596, 614, 640, 646, 648, 679, 690, 692, 697, 703, 709, 738, 772, 779, 792, 818, 825, 857, 865, 869, 882, 892, 939, 962, 977, 986, 1025, 1034, 1057, 1075, 1100, 1148, 1187, 1230, 1248, 1256, 1282, 1294, 1300, 1302, 1352, 1367, 1390, 1406, 1443, 1454, 1456, 1458, 1461, 1467, 1471, 1473, 1477, 1486, 1495, 1497, 1527, 1582, 1627, 1647, 1769, 3025, 3026, 3030, 3054, 3101, 3104, 3109, 3123, 3130, 3132, 3149, 3166, 3181, 3198, 3208, 3617, 3777, 3791
Zero-point energy: 193.4 kcal/mol
Entropy at 298.15 K (vibrations below 60 cm^-1 counted as 60): 662.1 J/(mol K)
Rotational constants (GHz): 0.347, 0.258, 0.191